# Calculated effects of one substituent (gas phase, 298.15 K, machine-learned potential, ±0.5 kcal/mol)

## Bond dissociation enthalpy

substituent,molecule,product,bond dissociation enthalpy (kcal/mol)
methylthio,CSCOc1ccccc1,CSCOc1[c]cccc1 + [H],112.0
methoxycarbonyl,COC(=O)COc1ccccc1,COC(=O)COc1[c]cccc1 + [H],112.4
hydroxy,OCOc1ccccc1,OCOc1[c]cccc1 + [H],112.7
chloro,ClCOc1ccccc1,ClCOc1[c]cccc1 + [H],112.9
methoxy,COCOc1ccccc1,COCOc1[c]cccc1 + [H],113.2

substituent,molecule,product,bond dissociation enthalpy (kcal/mol)
4-aminophenyl,Nc1ccc(-c2ccc(Cl)[nH]2)cc1,Nc1ccc(C2=CC=C(Cl)[N]2)cc1 + [H],80.7
vinyl,C=Cc1ccc(Cl)[nH]1,C=CC1=CC=C(Cl)[N]1 + [H],84.0
propynyl,CC#Cc1ccc(Cl)[nH]1,CC#CC1=CC=C(Cl)[N]1 + [H],86.5
H,Clc1ccc[nH]1,ClC1=CC=C[N]1 + [H],89.8
trifluoromethyl,FC(F)(F)c1ccc(Cl)[nH]1,FC(F)(F)C1=CC=C(Cl)[N]1 + [H],91.5

## Deprotonation enthalpy

substituent,molecule,product,deprotonation enthalpy (kcal/mol)
nitro,COC(=O)OC[N+](=O)[O-],COC(=O)O[CH-][N+](=O)[O-],352.2
methylsulfonyl,COC(=O)OCS(C)(=O)=O,COC(=O)O[CH-]S(C)(=O)=O,362.1
methoxycarbonyl,COC(=O)COC(=O)OC,COC(=O)[CH-]OC(=O)OC,367.0
methylsulfinyl,COC(=O)OCS(C)=O,COC(=O)O[CH-]S(C)=O,367.6
carbamoyl,COC(=O)OCC(N)=O,COC(=O)O[CH-]C(N)=O,370.1